## Computed heats of reaction (isolated molecules, 298.15 K, ±2 kJ/mol)

reaction	heat of reaction (kJ/mol)	ΔG (kJ/mol)
CC(=O)OCC(=N)N + chlorine (ClCl) = CC(=O)OC(Cl)C(=N)N + hydrogen chloride (Cl)	-113.5	-110.9
CC(=O)OCC(=N)N + methane (C) = ethane (CC) + N=C(N)COC=O	44.8	43.9
CC(=O)OCC(=N)N + chlorine (ClCl) = N=C(N)COC(=O)CCl + hydrogen chloride (Cl)	-93.5	-92.1
CC(=O)OCC(=N)N + hydrogen ([H][H]) = CC(=O)OCC(N)N	-57.3	-23.4